A relaxed molecule, calculated positions (Å). Atoms in the order of the SMILES, hydrogens last

{"atoms": ["C", "C", "C", "C", "C", "C", "N", "C", "N", "N", "N", "H", "H", "H", "H"],
 "positions": [[3.067, -1.095, 0.395], [1.999, -0.57, 0.199], [0.748, 0.07, -0.04], [0.677, 1.367, -0.539], [-0.561, 1.955, -0.754], [-1.699, 1.218, -0.46], [-1.662, -0.028, 0.022], [-0.474, -0.578, 0.224], [-0.402, -1.887, 0.731], [-1.513, -2.401, 0.955], [-2.448, -2.978, 1.202], [4.003, -1.564, 0.572], [1.594, 1.898, -0.754], [-0.646, 2.958, -1.142], [-2.685, 1.634, -0.611]]}

Bonds of each atom but hydrogen, with their lengths:
C1: C2 1.206, H12 1.062
C2: C1 1.206, C3 1.425
C3: C2 1.425, C4 1.391, C8 1.408
C4: C3 1.391, C5 1.387, H13 1.081
C5: C4 1.387, C6 1.387, H14 1.079
C6: C5 1.387, N7 1.336, H15 1.081
N7: C6 1.336, C8 1.325
C8: C3 1.408, N7 1.325, N9 1.406
N9: C8 1.406, N10 1.244
N10: N9 1.244, N11 1.126
N11: N10 1.126

Double bonds: N9=N10, N10=N11
Triple bond: C1#C2
Aromatic bonds: C3:C4, C3:C8, C4:C5, C5:C6, C6:N7, N7:C8

SMILES: C#Cc1cccnc1N=[N+]=[N-]